Calculated conformers (isolated molecules, atoms numbered as in the SMILES, hydrogens last, ±0.1 kcal/mol):

O=C/C=C/[C@@H](O)Oc1ccccc1:

{"conformer": "1", "shape": "O1-C2-C3-C4 -180°; C3-C4-C5-O6 -126°; C4-C5-O6-H18 59°; C4-C5-O7-C8 162°; C5-O7-C8-C9 15°", "relative_energy_kcal_per_mol": 0.00}
{"conformer": "2", "shape": "O1-C2-C3-C4 179°; C3-C4-C5-O6 15°; C4-C5-O6-H18 60°; C4-C5-O7-C8 162°; C5-O7-C8-C9 -170°", "relative_energy_kcal_per_mol": 0.05}
{"conformer": "3", "shape": "O1-C2-C3-C4 -180°; C3-C4-C5-O6 109°; C4-C5-O6-H18 60°; C4-C5-O7-C8 161°; C5-O7-C8-C9 16°", "relative_energy_kcal_per_mol": 0.82}
{"conformer": "4", "shape": "O1-C2-C3-C4 180°; C3-C4-C5-O6 10°; C4-C5-O6-H18 -177°; C4-C5-O7-C8 169°; C5-O7-C8-C9 -9°", "relative_energy_kcal_per_mol": 1.65}
{"conformer": "5", "shape": "O1-C2-C3-C4 1°; C3-C4-C5-O6 -125°; C4-C5-O6-H18 55°; C4-C5-O7-C8 162°; C5-O7-C8-C9 15°", "relative_energy_kcal_per_mol": 1.70}

CC(=O)Oc1cnc(C(C)=O)cn1:

{"conformer": "1", "shape": "C1-C2-O4-C5 -180°; C2-O4-C5-C6 -57°; N7-C8-C9-C10 1°", "relative_energy_kcal_per_mol": 0.00}
{"conformer": "2", "shape": "C1-C2-O4-C5 -29°; C2-O4-C5-C6 148°; N7-C8-C9-C10 1°", "relative_energy_kcal_per_mol": 3.09}
{"conformer": "3", "shape": "C1-C2-O4-C5 -179°; C2-O4-C5-C6 62°; N7-C8-C9-C10 -174°", "relative_energy_kcal_per_mol": 4.90}

O=C(O)[C@@H](Br)CS:

{"conformer": "1", "shape": "O1-C2-O3-H8 1°; O1-C2-C4-Br5 -91°; C2-C4-C6-S7 66°; C4-C6-S7-H12 76°", "relative_energy_kcal_per_mol": 0.00}
{"conformer": "2", "shape": "O1-C2-O3-H8 -3°; O1-C2-C4-Br5 96°; C2-C4-C6-S7 63°; C4-C6-S7-H12 -75°", "relative_energy_kcal_per_mol": 0.49}
{"conformer": "3", "shape": "O1-C2-O3-H8 3°; O1-C2-C4-Br5 -102°; C2-C4-C6-S7 172°; C4-C6-S7-H12 66°", "relative_energy_kcal_per_mol": 0.87}
{"conformer": "4", "shape": "O1-C2-O3-H8 -2°; O1-C2-C4-Br5 104°; C2-C4-C6-S7 170°; C4-C6-S7-H12 65°", "relative_energy_kcal_per_mol": 1.53}
{"conformer": "5", "shape": "O1-C2-O3-H8 -2°; O1-C2-C4-Br5 -1°; C2-C4-C6-S7 -53°; C4-C6-S7-H12 -62°", "relative_energy_kcal_per_mol": 2.04}

CCC/C=C\c1cccc(OC)c1:

{"conformer": "1", "shape": "C1-C2-C3-C4 -179°; C2-C3-C4-C5 108°; C4-C5-C6-C7 141°; C9-C10-O11-C12 -180°", "relative_energy_kcal_per_mol": 0.00}
{"conformer": "2", "shape": "C1-C2-C3-C4 180°; C2-C3-C4-C5 108°; C4-C5-C6-C7 140°; C9-C10-O11-C12 1°", "relative_energy_kcal_per_mol": 0.26}
{"conformer": "3", "shape": "C1-C2-C3-C4 180°; C2-C3-C4-C5 110°; C4-C5-C6-C7 -41°; C9-C10-O11-C12 180°", "relative_energy_kcal_per_mol": 0.34}
{"conformer": "4", "shape": "C1-C2-C3-C4 179°; C2-C3-C4-C5 110°; C4-C5-C6-C7 -42°; C9-C10-O11-C12 0°", "relative_energy_kcal_per_mol": 0.42}
{"conformer": "5", "shape": "C1-C2-C3-C4 66°; C2-C3-C4-C5 -133°; C4-C5-C6-C7 140°; C9-C10-O11-C12 179°", "relative_energy_kcal_per_mol": 0.43}

CO[C@@H]1C[C@H]([N+](=O)[O-])CO1:

{"conformer": "1", "shape": "C1-O2-C3-C4 176°; C4-C5-N6-O7 -135°", "relative_energy_kcal_per_mol": 0.00}
{"conformer": "2", "shape": "C1-O2-C3-C4 177°; C4-C5-N6-O7 37°", "relative_energy_kcal_per_mol": 0.01}
{"conformer": "3", "shape": "C1-O2-C3-C4 -177°; C4-C5-N6-O7 127°", "relative_energy_kcal_per_mol": 0.67}
{"conformer": "4", "shape": "C1-O2-C3-C4 -77°; C4-C5-N6-O7 -158°", "relative_energy_kcal_per_mol": 2.43}
{"conformer": "5", "shape": "C1-O2-C3-C4 63°; C4-C5-N6-O7 -171°", "relative_energy_kcal_per_mol": 3.60}

CC(=O)NCC(=O)N(C)CC(=O)O:

{"conformer": "1", "shape": "C1-C2-N4-C5 180°; C2-N4-C5-C6 177°; N4-C5-C6-O7 2°; C5-C6-N8-C9 -14°; C6-N8-C10-C11 80°", "relative_energy_kcal_per_mol": 0.00}
{"conformer": "2", "shape": "C1-C2-N4-C5 178°; C2-N4-C5-C6 179°; N4-C5-C6-O7 1°; C5-C6-N8-C9 -15°; C6-N8-C10-C11 78°", "relative_energy_kcal_per_mol": 0.02}
{"conformer": "3", "shape": "C1-C2-N4-C5 -178°; C2-N4-C5-C6 179°; N4-C5-C6-O7 -1°; C5-C6-N8-C9 172°; C6-N8-C10-C11 81°", "relative_energy_kcal_per_mol": 1.07}
{"conformer": "4", "shape": "C1-C2-N4-C5 -170°; C2-N4-C5-C6 104°; N4-C5-C6-O7 84°; C5-C6-N8-C9 175°; C6-N8-C10-C11 88°", "relative_energy_kcal_per_mol": 1.20}
{"conformer": "5", "shape": "C1-C2-N4-C5 180°; C2-N4-C5-C6 -180°; N4-C5-C6-O7 0°; C5-C6-N8-C9 -12°; C6-N8-C10-C11 81°", "relative_energy_kcal_per_mol": 1.44}